Proton affinities of CC(=O)C(=O)Cc1ccc(C#N)cc1, computed (isolated molecules, 298.15 K, from a machine-learned potential, ±0.6 kcal/mol)

ion formed: atom; proton affinity (kcal/mol)
CC(=O)C(=O)Cc1ccc(C#[NH+])cc1: N; 195.7
CC(=O)C(=[OH+])Cc1ccc(C#N)cc1: O; 187.4
CC(=[OH+])C(=O)Cc1ccc(C#N)cc1: O; 187.3